Isomers, calculated (isolated molecules, 298.15 K, ±0.3 kcal/mol):

**C3H4N2O2S**

{"isomer": "O=C1NC(=O)[C@H](S)N1", "enthalpy_above_the_lowest_of_these_kcal_per_mol": 0.0}
{"isomer": "OCc1nnc(O)s1", "enthalpy_above_the_lowest_of_these_kcal_per_mol": 45.8}
{"isomer": "N#C[C@H](NS)C(=O)O", "enthalpy_above_the_lowest_of_these_kcal_per_mol": 38.5}
{"isomer": "N#CN[C@H](S)C(=O)O", "enthalpy_above_the_lowest_of_these_kcal_per_mol": 31.8}

**C9H7BrN2O3**

{"isomer": "O=C1N[C@H](c2ccc([N+](=O)[O-])cc2)[C@H]1Br", "enthalpy_above_the_lowest_of_these_kcal_per_mol": 0.0}
{"isomer": "O=C1N[C@H](c2ccc([N+](=O)[O-])cc2)[C@@H]1Br", "enthalpy_above_the_lowest_of_these_kcal_per_mol": 0.5}

**C18H17N3O2**

{"isomer": "O/N=C/n1cnc2ccc(Oc3ccc4c(c3)CCCC4)cc21", "enthalpy_above_the_lowest_of_these_kcal_per_mol": 0.0}
{"isomer": "O/N=C\\n1cnc2ccc(Oc3ccc4c(c3)CCCC4)cc21", "enthalpy_above_the_lowest_of_these_kcal_per_mol": 0.5}